Electron affinities of radicals (computed, gas phase, 298.15 K, machine-learned potential, ±3 kJ/mol)

radical,anion,electron affinity (kJ/mol)
CCOC1(C([NH])=O)OC(B(O)O)c2onnc2C1N(C)C(C)=O,CCOC1(C([NH-])=O)OC(B(O)O)c2onnc2C1N(C)C(C)=O,370.2
CCOC1(C(N)=O)OC(B([O])O)c2onnc2C1N(C)C(C)=O,CCOC1(C(N)=O)OC(B([O-])O)c2onnc2C1N(C)C(C)=O,374.4
[CH2]C(=O)N(C)C1c2nnoc2C(B(O)O)OC1(OCC)C(N)=O,[CH2-]C(=O)N(C)C1c2nnoc2C(B(O)O)OC1(OCC)C(N)=O,240.4
[O]C(=O)CC(=S)OCB(O)O,O=C([O-])CC(=S)OCB(O)O,431.1
O=C(O)[CH]C(=S)OCB(O)O,O=C(O)[CH-]C(=S)OCB(O)O,333.1
[O]B(O)COC(=S)CC(=O)O,O=C(O)CC(=S)OCB([O-])O,376.7
[CH2]C(=O)Oc1cccc2ccc(CC)cc12,[CH2-]C(=O)Oc1cccc2ccc(CC)cc12,219.1